## Computed enthalpies of isomers (gas phase, 298.15 K)

### C15H28N6O2S (±1.4 kJ/mol)

isomer,relative enthalpy (kJ/mol)
CN[C@@H](O)[C@H](CCc1cc(SC)[nH]n1)[C@]1(NC(C)=O)CCNCN1,0
CN[C@@H](O)[C@@H](CCc1cc(SC)[nH]n1)[C@@]1(NC(C)=O)CCNCN1,13
CN[C@@H](O)[C@@H](CCc1cc(SC)[nH]n1)[C@]1(NC(C)=O)CCNCN1,13

### C15H15NO2 (±3 kJ/mol)

isomer,relative enthalpy (kJ/mol)
C=CC[C@H]1C=C[C@@H](c2ccc([N+](=O)[O-])cc2)C=C1,0
O=[N+]([O-])c1ccc([C@H]2C=C[C@@H](C3CC3)C=C2)cc1,25

### C11H18ClNSi (±3 kJ/mol)

isomer,relative enthalpy (kJ/mol)
C[Si](C)(C)C[C@@H](Cl)c1ccc(N)cc1,0
C[Si](C)(C)[C@@H](Cl)Cc1ccc(N)cc1,8
C[Si](C)(C)C[C@@H](N)c1ccc(Cl)cc1,25

### C5H12OP2 (±1.5 kJ/mol)

isomer,relative enthalpy (kJ/mol)
CC(=O)C[P@@H]P(C)C,0
CC(=O)[P@@H]CP(C)C,23
CP(C)[P@@H]C[C@@H]1CO1,126

### C16H28O3S3Si (±1.4 kJ/mol)

isomer,relative enthalpy (kJ/mol)
C[C@@]12CCS[C@@H]1C[C@@H]2C(=O)C[C@]1(S(C)(=O)=O)SC[C@@H]1[Si](C)(C)C,0
C[C@@]12CCS[C@@H]1C[C@H]2C(=O)C[C@@]1(S(C)(=O)=O)SC[C@H]1[Si](C)(C)C,7
C[C@@]12CCS[C@@H]1C[C@H]2C(=O)C[C@]1(S(C)(=O)=O)SC[C@@H]1[Si](C)(C)C,8
C[C@@]12CCS[C@H]1C[C@@H]2C(=O)C[C@]1(S(C)(=O)=O)SC[C@@H]1[Si](C)(C)C,106

### C4H8BCl (±1.2 kJ/mol)

isomer,relative enthalpy (kJ/mol)
C=CCCBCl,0
C=C(C)BCCl,99
C=CCBCCl,111

### C13H14O4 (±1.1 kJ/mol)

isomer,relative enthalpy (kJ/mol)
CC(=O)CC(=O)/C=C/[C@@H](O)Oc1ccccc1,0
CC(=O)CC(=O)/C=C\[C@@H](O)Oc1ccccc1,2

### C10H8N2O4 (±3 kJ/mol)

isomer,relative enthalpy (kJ/mol)
N#Cc1ccc(NC(C(=O)O)C(=O)O)cc1,0
O=C1CC(=O)N(Oc2ccccc2)C(=O)N1,131
O=C1C[C@@H](c2ccc([N+](=O)[O-])cc2)C(=O)N1,234
N#Cc1ccc([C@@H](C[N+](=O)[O-])C(=O)O)cc1,290
N#Cc1ccc(C[C@@H](C(=O)O)[N+](=O)[O-])cc1,302
N#Cc1ccc(COC(=O)C[N+](=O)[O-])cc1,351
N#CCOC(=O)Cc1ccc([N+](=O)[O-])cc1,356
C#C[C@@H](Nc1ccc([N+](=O)[O-])cc1)C(=O)O,467